## Reaction enthalpies from bond strengths, computed (isolated molecules, 298.15 K, bond dissociation enthalpies in kJ/mol, machine-learned potential, ±3 kJ/mol)

C=CC(SC=Cc1ccccc1)C1CC1 + chloromethane, CCl -> methane, C + C=CC(SC=Cc1ccccc1Cl)C1CC1: ΔH -19.6 kJ/mol
  broken: H-C in C=CC(SC=Cc1ccccc1)C1CC1 462.2, C-Cl in chloromethane, CCl 349.7
  formed: H-C in methane, C 438.0, C-Cl in C=CC(SC=Cc1ccccc1Cl)C1CC1 393.5

CNc1nnc(Sc2cnc(CCO)s2)s1 + chloromethane, CCl -> methane, C + CNc1nnc(Sc2sc(CCO)nc2Cl)s1: ΔH -16.0 kJ/mol
  broken: H-C in CNc1nnc(Sc2cnc(CCO)s2)s1 479.1, C-Cl in chloromethane, CCl 349.7
  formed: H-C in methane, C 438.0, C-Cl in CNc1nnc(Sc2sc(CCO)nc2Cl)s1 406.8

C#CCCC(=S)c1ccc(Cl)cc1 + hydrogen peroxide, OO -> OCC(=S)c1ccc(Cl)cc1 + hydroxymethylacetylene, C#CCO: ΔH -189.8 kJ/mol
  broken: C-C in C#CCCC(=S)c1ccc(Cl)cc1 254.6, O-O in hydrogen peroxide, OO 209.5
  formed: C-O in OCC(=S)c1ccc(Cl)cc1 316.8, C-O in hydroxymethylacetylene, C#CCO 337.1